**Electron affinities of radicals (computed, isolated molecules, 298.15 K, ±2 kJ/mol)**

{"radical": "O=C(O)[CH]C1CC1C1CO1", "anion": "O=C(O)[CH-]C1CC1C1CO1", "electron_affinity_kj_per_mol": 170.1}
{"radical": "[CH2]C(=O)OCc1ccc(Cl)cc1", "anion": "[CH2-]C(=O)OCc1ccc(Cl)cc1", "electron_affinity_kj_per_mol": 197.6}
{"radical": "COc1ccc(C=CC[S])cc1", "anion": "COc1ccc(C=CC[S-])cc1", "electron_affinity_kj_per_mol": 219.4}
{"radical": "C#Cc1cc(C([CH2])=O)on1", "anion": "C#Cc1cc(C([CH2-])=O)on1", "electron_affinity_kj_per_mol": 246.1}
{"radical": "O=C(C=CC(O)c1ccncc1)[C](F)F", "anion": "O=C(C=CC(O)c1ccncc1)[C-](F)F", "electron_affinity_kj_per_mol": 268.4}
{"radical": "COC(=O)[C](C)C(=O)O", "anion": "COC(=O)[C-](C)C(=O)O", "electron_affinity_kj_per_mol": 291.3}
{"radical": "COC1=N[N]C(C(=O)O)=C1", "anion": "COc1cc(C(=O)O)[n-]n1", "electron_affinity_kj_per_mol": 301.1}
{"radical": "[O]C(C=CC(=O)C(F)F)c1ccncc1", "anion": "O=C(C=CC([O-])c1ccncc1)C(F)F", "electron_affinity_kj_per_mol": 308.7}
{"radical": "[O]C(=O)CC1CC1C1CO1", "anion": "O=C([O-])CC1CC1C1CO1", "electron_affinity_kj_per_mol": 343.3}
{"radical": "COC(=O)C(C)C([O])=O", "anion": "COC(=O)C(C)C(=O)[O-]", "electron_affinity_kj_per_mol": 363.5}
{"radical": "[C]#Cc1cc(C(C)=O)on1", "anion": "[C-]#Cc1cc(C(C)=O)on1", "electron_affinity_kj_per_mol": 366.5}
{"radical": "COc1cc(C([O])=O)[nH]n1", "anion": "COc1cc(C(=O)[O-])[nH]n1", "electron_affinity_kj_per_mol": 391.2}